Electron affinities of radicals, calculated (isolated molecules, 298.15 K, ±0.03 eV)

radical: anion; electron affinity (eV)
- [NH]C(=O)c1c[nH]c2cc(C(=O)O)ccc12: [NH-]C(=O)c1c[nH]c2cc(C(=O)O)ccc12; 3.099
- NC(=O)C1=C[N]c2cc(C(=O)O)ccc21: NC(=O)c1c[n-]c2cc(C(=O)O)ccc12; 3.382
- NC(=O)c1c[nH]c2cc(C([O])=O)ccc12: NC(=O)c1c[nH]c2cc(C(=O)[O-])ccc12; 3.749